## Calculated geometry and vibrations (gas phase, Å, at the energy minimum)

### COc1ccc(C[C@](N)(C#N)C(F)F)cc1, C11H12F2N2O

28
C11H12F2N2O
C -2.618 2.816 2.770
O -1.329 2.976 2.207
C -0.768 1.881 1.635
C 0.511 2.061 1.104
C 1.165 1.000 0.503
C 0.567 -0.262 0.412
C 1.273 -1.398 -0.274
C 0.897 -1.529 -1.763
N 1.211 -0.298 -2.463
C -0.526 -1.924 -1.885
N -1.648 -2.192 -1.976
C 1.763 -2.614 -2.394
F 1.460 -2.738 -3.709
F 1.531 -3.810 -1.810
C -0.705 -0.425 0.949
C -1.378 0.632 1.558
H -2.887 3.783 3.179
H -2.608 2.072 3.569
H -3.346 2.525 2.011
H 0.973 3.035 1.181
H 2.159 1.147 0.101
H 1.050 -2.344 0.218
H 2.352 -1.239 -0.237
H 0.739 0.480 -2.018
H 0.897 -0.347 -3.423
H 2.819 -2.365 -2.303
H -1.191 -1.390 0.893
H -2.363 0.465 1.965

Vibrational wavenumbers, cm⁻¹: 36, 46, 64, 90, 99, 129, 153, 177, 185, 237, 264, 293, 316, 343, 356, 383, 424, 431, 439, 463, 529, 545, 572, 606, 646, 698, 739, 745, 782, 830, 844, 857, 890, 933, 959, 980, 995, 1032, 1080, 1102, 1132, 1138, 1152, 1183, 1201, 1213, 1229, 1243, 1271, 1296, 1302, 1338, 1358, 1376, 1386, 1416, 1458, 1481, 1484, 1508, 1518, 1557, 1628, 1658, 1666, 2282, 3025, 3057, 3094, 3116, 3119, 3161, 3175, 3185, 3207, 3223, 3505, 3592
Zero-point energy: 576 kJ/mol
Entropy at 298.15 K (vibrations below 60 cm^-1 counted as 60): 518.3 J/(mol K)
Rotational constants (GHz): 1.388, 0.240, 0.228

### C=Cc1cnc(C=C)nc1, C8H8N2

18
C8H8N2
C -3.176 -0.171 -1.639
C -2.529 -0.763 -0.631
C -1.172 -0.457 -0.179
C -0.642 -1.078 0.948
N 0.583 -0.837 1.411
C 1.313 0.053 0.730
C 2.661 0.319 1.246
C 3.510 1.179 0.680
N 0.913 0.705 -0.374
C -0.309 0.444 -0.811
H -2.734 0.620 -2.228
H -4.181 -0.470 -1.896
H -3.033 -1.544 -0.074
H -1.233 -1.800 1.500
H 2.926 -0.239 2.133
H 3.227 1.728 -0.206
H 4.493 1.341 1.097
H -0.616 0.971 -1.707

Vibrational wavenumbers, cm⁻¹: 22, 80, 149, 167, 267, 298, 392, 403, 441, 522, 554, 638, 658, 695, 734, 848, 852, 931, 962, 968, 988, 1017, 1023, 1032, 1054, 1069, 1217, 1237, 1277, 1313, 1332, 1336, 1416, 1438, 1466, 1488, 1582, 1630, 1677, 1685, 3153, 3158, 3160, 3161, 3171, 3199, 3250, 3260
Zero-point energy: 373 kJ/mol
Entropy at 298.15 K (vibrations below 60 cm^-1 counted as 60): 389.8 J/(mol K)
Rotational constants (GHz): 4.419, 0.770, 0.656

### NC[C@H]1CN1c1ccc(F)cc1, C9H11FN2

23
C9H11FN2
N -2.300 2.133 -0.097
C -1.307 2.336 -1.150
C -0.476 1.095 -1.260
C 0.985 1.128 -1.513
N 0.468 0.888 -0.167
C 0.584 -0.417 0.366
C -0.551 -1.083 0.829
C -0.438 -2.333 1.426
C 0.816 -2.901 1.550
F 0.930 -4.114 2.122
C 1.958 -2.264 1.100
C 1.836 -1.013 0.506
H -2.923 2.927 -0.038
H -1.819 2.071 0.792
H -1.828 2.510 -2.092
H -0.642 3.188 -0.970
H -1.004 0.208 -1.593
H 1.488 2.075 -1.652
H 1.419 0.281 -2.030
H -1.522 -0.617 0.718
H -1.306 -2.865 1.786
H 2.919 -2.742 1.215
H 2.715 -0.492 0.152

Vibrational wavenumbers, cm⁻¹: 54, 78, 94, 120, 194, 252, 291, 357, 382, 402, 427, 444, 488, 515, 560, 643, 700, 730, 822, 827, 836, 857, 873, 916, 951, 957, 974, 984, 1030, 1067, 1086, 1111, 1129, 1154, 1162, 1171, 1213, 1234, 1259, 1307, 1316, 1324, 1337, 1397, 1445, 1471, 1506, 1516, 1549, 1643, 1654, 1660, 3000, 3081, 3119, 3141, 3184, 3191, 3214, 3214, 3216, 3497, 3586
Zero-point energy: 496 kJ/mol
Entropy at 298.15 K (vibrations below 60 cm^-1 counted as 60): 428.6 J/(mol K)
Rotational constants (GHz): 2.362, 0.480, 0.414

### C=COC(=O)c1nnon1, C4H3N3O3

13
C4H3N3O3
C 2.456 1.320 -0.941
C 1.845 0.229 -0.507
O 0.493 0.297 -0.197
C -0.081 -0.829 0.248
O 0.451 -1.888 0.411
C -1.520 -0.583 0.523
N -2.175 0.618 0.339
N -3.368 0.448 0.670
O -3.509 -0.893 1.084
N -2.321 -1.503 0.974
H 3.505 1.272 -1.185
H 1.928 2.253 -1.055
H 2.295 -0.740 -0.364

Vibrational wavenumbers, cm⁻¹: 36, 74, 112, 117, 245, 275, 381, 427, 512, 615, 652, 685, 717, 798, 852, 905, 932, 969, 979, 1042, 1094, 1159, 1236, 1320, 1333, 1426, 1472, 1570, 1702, 1823, 3180, 3245, 3283
Zero-point energy: 210 kJ/mol
Entropy at 298.15 K (vibrations below 60 cm^-1 counted as 60): 391.5 J/(mol K)
Rotational constants (GHz): 3.803, 0.789, 0.653

### CNC1(OC[C@]2(OC(F)(F)F)CCCC[C@@H]2F)CCCCC1, C15H25F4NO2

47
C15H25F4NO2
C 0.912 -3.315 -0.301
N 0.333 -2.653 -1.464
C -0.726 -1.714 -1.213
O -0.379 -0.696 -0.241
C 0.788 0.040 -0.500
C 0.983 1.039 0.635
O -0.206 1.866 0.799
C -0.501 2.866 -0.032
F 0.202 3.982 0.211
F -1.782 3.167 0.131
F -0.305 2.582 -1.326
C 2.262 1.846 0.436
C 2.633 2.718 1.634
C 2.687 1.900 2.918
C 1.361 1.187 3.150
C 1.005 0.299 1.981
F 1.980 -0.698 1.876
C -1.125 -1.072 -2.542
C -2.307 -0.123 -2.391
C -3.501 -0.843 -1.773
C -3.120 -1.466 -0.435
C -1.929 -2.407 -0.584
H 1.163 -2.633 0.516
H 1.817 -3.830 -0.615
H 0.224 -4.067 0.080
H 1.052 -2.226 -2.029
H 1.672 -0.605 -0.511
H 0.739 0.570 -1.452
H 2.185 2.439 -0.476
H 3.056 1.113 0.271
H 1.907 3.522 1.747
H 3.598 3.186 1.441
H 2.914 2.546 3.767
H 3.488 1.161 2.854
H 0.557 1.914 3.279
H 1.394 0.571 4.048
H 0.048 -0.200 2.116
H -1.384 -1.886 -3.222
H -0.265 -0.559 -2.981
H -2.572 0.288 -3.366
H -2.025 0.716 -1.754
H -3.840 -1.630 -2.455
H -4.333 -0.150 -1.645
H -3.965 -2.015 -0.017
H -2.864 -0.675 0.272
H -1.639 -2.805 0.389
H -2.190 -3.251 -1.227

Vibrational wavenumbers, cm⁻¹: 10, 32, 50, 71, 78, 103, 125, 129, 150, 152, 172, 178, 215, 226, 244, 251, 269, 283, 334, 336, 343, 353, 367, 385, 408, 440, 450, 465, 479, 517, 522, 529, 568, 603, 623, 642, 662, 695, 722, 749, 788, 796, 810, 841, 849, 866, 874, 910, 923, 932, 947, 951, 968, 975, 988, 1026, 1052, 1062, 1072, 1081, 1084, 1094, 1100, 1119, 1143, 1154, 1164, 1169, 1176, 1180, 1183, 1184, 1206, 1210, 1235, 1271, 1279, 1282, 1286, 1298, 1307, 1312, 1319, 1337, 1364, 1368, 1374, 1380, 1384, 1391, 1392, 1398, 1403, 1408, 1421, 1426, 1463, 1480, 1481, 1488, 1489, 1491, 1497, 1499, 1500, 1508, 1510, 1512, 1521, 1544, 3015, 3026, 3027, 3033, 3042, 3045, 3045, 3047, 3049, 3054, 3060, 3075, 3077, 3084, 3087, 3091, 3095, 3097, 3100, 3104, 3104, 3114, 3116, 3127, 3545
Zero-point energy: 1057 kJ/mol
Entropy at 298.15 K (vibrations below 60 cm^-1 counted as 60): 621.9 J/(mol K)
Rotational constants (GHz): 0.394, 0.234, 0.175

### CN(C)[C@]1(CCO)CCC[C@H]1NN, C9H21N3O

34
C9H21N3O
C -1.260 -0.772 -2.151
N -0.911 -1.368 -0.872
C -2.141 -1.638 -0.145
C 0.124 -0.606 -0.123
C 1.409 -0.677 -0.979
C 2.746 -0.330 -0.334
O 2.791 0.934 0.294
C 0.345 -1.245 1.267
C -0.384 -0.358 2.275
C -0.143 1.041 1.715
C -0.355 0.853 0.213
N 0.306 1.890 -0.581
N -0.221 3.201 -0.356
H -1.971 -1.423 -2.656
H -1.737 0.218 -2.054
H -0.388 -0.677 -2.793
H -2.734 -0.738 0.077
H -1.940 -2.156 0.788
H -2.759 -2.290 -0.760
H 1.304 -0.054 -1.868
H 1.476 -1.707 -1.336
H 3.506 -0.389 -1.121
H 3.019 -1.074 0.415
H 2.092 1.481 -0.105
H 0.044 -2.291 1.275
H 1.405 -1.214 1.505
H -0.003 -0.477 3.288
H -1.453 -0.575 2.296
H 0.891 1.339 1.896
H -0.807 1.791 2.143
H -1.439 0.892 0.023
H 0.159 1.706 -1.565
H 0.241 3.572 0.463
H -1.212 3.140 -0.132

Vibrational wavenumbers, cm⁻¹: 66, 94, 110, 137, 173, 212, 228, 237, 261, 268, 279, 288, 319, 347, 376, 388, 435, 454, 505, 516, 552, 569, 600, 696, 722, 799, 861, 871, 895, 921, 936, 941, 975, 988, 1027, 1034, 1041, 1068, 1092, 1115, 1125, 1139, 1145, 1165, 1184, 1201, 1209, 1215, 1254, 1270, 1276, 1285, 1296, 1307, 1337, 1350, 1351, 1365, 1392, 1395, 1409, 1444, 1470, 1484, 1493, 1495, 1501, 1506, 1511, 1513, 1516, 1522, 1527, 1546, 1682, 2924, 2938, 2952, 3000, 3041, 3051, 3054, 3059, 3081, 3082, 3085, 3090, 3102, 3111, 3133, 3143, 3149, 3427, 3516, 3549, 3562
Zero-point energy: 821 kJ/mol
Entropy at 298.15 K (vibrations below 60 cm^-1 counted as 60): 473.4 J/(mol K)
Rotational constants (GHz): 0.898, 0.692, 0.650